Bond strengths, computed (gas phase, 298.15 K, machine-learned potential, ±0.5 kcal/mol)

COc1nc2ccc(S(C)(=O)=O)cc2[nH]1

bond: radicals formed, bond dissociation enthalpy (kcal/mol)
C-H: COc1nc2ccc(S(C)(=O)=O)[c]c2[nH]1 + [H], 115.5
C-H: COc1nc2[c]cc(S(C)(=O)=O)cc2[nH]1 + [H], 115.0
C-H: COc1nc2c[c]c(S(C)(=O)=O)cc2[nH]1 + [H], 114.6
C-O: C[O] + CS(=O)(=O)c1ccc2n[c][nH]c2c1, 112.8
C-H: [CH2]S(=O)(=O)c1ccc2nc(OC)[nH]c2c1 + [H], 104.0
C-H: [CH2]Oc1nc2ccc(S(C)(=O)=O)cc2[nH]1 + [H], 100.1
N-H: COC1=Nc2ccc(S(C)(=O)=O)cc2[N]1 + [H], 97.0
C-S: COc1nc2cc[c]cc2[nH]1 + C[S](=O)=O, 85.1
C-S: COc1nc2ccc([S](=O)=O)cc2[nH]1 + [CH3], 71.5
C-O: [CH3] + CS(=O)(=O)c1ccc2nc([O])[nH]c2c1, 62.9

Nc1ccnc(Br)c1

C-H: Nc1[c]c(Br)ncc1 + [H], 114.8
C-H: Nc1[c]cnc(Br)c1 + [H], 114.6
C-H: Nc1c[c]nc(Br)c1 + [H], 108.3
C-N: [NH2] + Brc1c[c]ccn1, 106.9
N-H: [NH]c1ccnc(Br)c1 + [H], 97.1
C-Br: Nc1c[c]ncc1 + [Br], 77.9